# Bond dissociation enthalpies (calculated, gas phase, 298.15 K, some bonds left out, from a machine-learned potential, ±2 kJ/mol)

## O=C(NCCO)c1cccc(C2CC2)c1

bond  radicals formed                                        bond dissociation enthalpy (kJ/mol)
C-C   O=C(NCCO)c1c[c]ccc1 + [CH]1CC1                         472.8
C-H   O=C(NCCO)c1c[c]cc(C2CC2)c1 + hydrogen atom ([H])       471.8
C-H   O=C(NCCO)c1cc[c]c(C2CC2)c1 + hydrogen atom ([H])       469.7
C-H   O=C(NCCO)c1[c]ccc(C2CC2)c1 + hydrogen atom ([H])       467.1
C-H   O=C(NCCO)c1[c]c(C2CC2)ccc1 + hydrogen atom ([H])       463.2
C-H   O=C(NCCO)c1cccc(C2[CH]C2)c1 + hydrogen atom ([H])      453.1
O-H   [O]CCNC(=O)c1cccc(C2CC2)c1 + hydrogen atom ([H])       441.9
N-H   O=C([N]CCO)c1cccc(C2CC2)c1 + hydrogen atom ([H])       441.7
C-C   O=[C]NCCO + [c]1cccc(C2CC2)c1                          426.7
C-H   O=C(NCCO)c1cccc([C]2CC2)c1 + hydrogen atom ([H])       408.9
C-N   [NH]C(=O)c1cccc(C2CC2)c1 + [CH2]CO                     403.8
C-O   [CH2]CNC(=O)c1cccc(C2CC2)c1 + hydroxyl radical ([OH])  403.1
C-N   O=[C]c1cccc(C2CC2)c1 + [NH]CCO                         402.1
C-H   O=C(N[CH]CO)c1cccc(C2CC2)c1 + hydrogen atom ([H])      390.9
C-H   O=C(NC[CH]O)c1cccc(C2CC2)c1 + hydrogen atom ([H])      390.3
C-C   [CH2]NC(=O)c1cccc(C2CC2)c1 + [CH2]O                    341.0

## NC(C=O)C(=O)OCC(=O)O

bond  radicals formed                                bond dissociation enthalpy (kJ/mol)
O-H   NC(C=O)C(=O)OCC([O])=O + hydrogen atom ([H])   470.5
C-O   NC(C=O)C(=O)OC[C]=O + hydroxyl radical ([OH])  460.3
N-H   [NH]C(C=O)C(=O)OCC(=O)O + hydrogen atom ([H])  437.0
C-O   NC([C]=O)C=O + [O]CC(=O)O                      425.8
C-H   NC(C=O)C(=O)O[CH]C(=O)O + hydrogen atom ([H])  401.8
C-H   NC([C]=O)C(=O)OCC(=O)O + hydrogen atom ([H])   382.9
C-C   [CH2]OC(=O)C(N)C=O + O=[C]O                    379.7
C-N   amino radical ([NH2]) + O=C[CH]C(=O)OCC(=O)O   328.6
C-H   N[C](C=O)C(=O)OCC(=O)O + hydrogen atom ([H])   293.0
C-C   N[CH]C=O + O=[C]OCC(=O)O                       289.7
C-C   N[CH]C(=O)OCC(=O)O + formyl radical ([CH]=O)   264.6

## CSCC(=O)c1cccc(C(C)(C)C)c1

bond  radicals formed                                       bond dissociation enthalpy (kJ/mol)
C-H   CSCC(=O)c1c[c]cc(C(C)(C)C)c1 + hydrogen atom ([H])    470.3
C-H   CSCC(=O)c1[c]ccc(C(C)(C)C)c1 + hydrogen atom ([H])    467.7
C-H   CSCC(=O)c1cc[c]c(C(C)(C)C)c1 + hydrogen atom ([H])    466.1
C-H   CSCC(=O)c1[c]c(C(C)(C)C)ccc1 + hydrogen atom ([H])    459.6
C-H   [CH2]C(C)(C)c1cccc(C(=O)CSC)c1 + hydrogen atom ([H])  427.0
C-C   CSCC(=O)c1c[c]ccc1 + tert-butyl radical (C[C](C)C)    413.3
C-C   CSC[C]=O + CC(C)(C)c1c[c]ccc1                         412.5
C-H   [CH2]SCC(=O)c1cccc(C(C)(C)C)c1 + hydrogen atom ([H])  395.0
C-H   CS[CH]C(=O)c1cccc(C(C)(C)C)c1 + hydrogen atom ([H])   352.4
C-C   [CH2]SC + CC(C)(C)c1cccc([C]=O)c1                     320.1
C-C   CSCC(=O)c1cccc([C](C)C)c1 + methyl radical ([CH3])    317.6
C-S   methyl radical ([CH3]) + CC(C)(C)c1cccc(C(=O)C[S])c1  314.6
C-S   C[S] + [CH2]C(=O)c1cccc(C(C)(C)C)c1                   283.6

## CC(=O)CC(C)OC(=O)CCl

bond  radicals formed                                 bond dissociation enthalpy (kJ/mol)
C-H   [CH2]C(CC(C)=O)OC(=O)CCl + hydrogen atom ([H])  431.5
C-O   CC(=O)CC(C)[O] + O=[C]CCl                       417.0
C-H   C[C](CC(C)=O)OC(=O)CCl + hydrogen atom ([H])    414.6
C-H   [CH2]C(=O)CC(C)OC(=O)CCl + hydrogen atom ([H])  403.6
C-H   CC(=O)[CH]C(C)OC(=O)CCl + hydrogen atom ([H])   392.6
C-H   CC(=O)CC(C)OC(=O)[CH]Cl + hydrogen atom ([H])   382.8
C-O   C[CH]CC(C)=O + [O]C(=O)CCl                      382.5
C-C   CC(=O)C[CH]OC(=O)CCl + methyl radical ([CH3])   381.0
C-C   CC(=O)CC(C)O[C]=O + [CH2]Cl                     365.2
C-C   methyl radical ([CH3]) + CC(C[C]=O)OC(=O)CCl    357.2
C-C   acetyl radical (C[C]=O) + [CH2]C(C)OC(=O)CCl    352.7
C-C   [CH2]C(C)=O + C[CH]OC(=O)CCl                    350.4
C-Cl  [CH2]C(=O)OC(C)CC(C)=O + chlorine atom ([Cl])   319.4

## C#CC(S)NC(=O)c1ccccc1

bond  radicals formed                                  bond dissociation enthalpy (kJ/mol)
C-H   [C]#CC(S)NC(=O)c1ccccc1 + hydrogen atom ([H])    560.3
C-C   [C]#C + O=C(N[CH]S)c1ccccc1                      475.1
C-H   C#CC(S)NC(=O)c1c[c]ccc1 + hydrogen atom ([H])    472.6
C-H   C#CC(S)NC(=O)c1cc[c]cc1 + hydrogen atom ([H])    472.6
C-H   C#CC(S)NC(=O)c1[c]cccc1 + hydrogen atom ([H])    465.1
N-H   C#CC(S)[N]C(=O)c1ccccc1 + hydrogen atom ([H])    446.3
C-C   C#CC(S)N[C]=O + phenyl radical ([c]1ccccc1)      430.4
C-N   C#CC([NH])S + O=[C]c1ccccc1                      401.9
S-H   C#CC([S])NC(=O)c1ccccc1 + hydrogen atom ([H])    373.3
C-H   C#C[C](S)NC(=O)c1ccccc1 + hydrogen atom ([H])    345.1
C-N   C#C[CH]S + [NH]C(=O)c1ccccc1                     325.1
C-S   C#C[CH]NC(=O)c1ccccc1 + sulfanyl radical ([SH])  236.6

## NCc1cccc(C(F)(F)F)c1

bond  radicals formed                                  bond dissociation enthalpy (kJ/mol)
C-F   NCc1cccc([C](F)F)c1 + fluorine atom ([F])        499.9
C-H   NCc1cc[c]c(C(F)(F)F)c1 + hydrogen atom ([H])     478.2
C-H   NCc1[c]c(C(F)(F)F)ccc1 + hydrogen atom ([H])     476.6
C-H   NCc1c[c]cc(C(F)(F)F)c1 + hydrogen atom ([H])     472.7
C-H   NCc1[c]ccc(C(F)(F)F)c1 + hydrogen atom ([H])     472.4
C-C   NCc1c[c]ccc1 + F[C](F)F                          463.4
N-H   [NH]Cc1cccc(C(F)(F)F)c1 + hydrogen atom ([H])    418.9
C-C   [CH2]N + FC(F)(F)c1c[c]ccc1                      402.0
C-H   N[CH]c1cccc(C(F)(F)F)c1 + hydrogen atom ([H])    334.2
C-N   amino radical ([NH2]) + [CH2]c1cccc(C(F)(F)F)c1  307.5

## CSCN(CSc1ccc2ccccc2c1)c1nnc(N(C)C)o1

bond  radicals formed                                                 bond dissociation enthalpy (kJ/mol)
C-H   CSCN(CSc1ccc2[c]cccc2c1)c1nnc(N(C)C)o1 + hydrogen atom ([H])    472.9
C-H   CSCN(CSc1ccc2cc[c]cc2c1)c1nnc(N(C)C)o1 + hydrogen atom ([H])    472.2
C-H   CSCN(CSc1c[c]c2ccccc2c1)c1nnc(N(C)C)o1 + hydrogen atom ([H])    471.7
C-H   CSCN(CSc1ccc2c[c]ccc2c1)c1nnc(N(C)C)o1 + hydrogen atom ([H])    471.4
C-H   CSCN(CSc1[c]c2ccccc2cc1)c1nnc(N(C)C)o1 + hydrogen atom ([H])    470.8
C-N   CSC[N]CSc1ccc2ccccc2c1 + CN(C)c1nn[c]o1                         466.6
C-H   CSCN(CSc1ccc2ccc[c]c2c1)c1nnc(N(C)C)o1 + hydrogen atom ([H])    465.4
C-H   CSCN(CSc1[c]cc2ccccc2c1)c1nnc(N(C)C)o1 + hydrogen atom ([H])    464.8
C-N   CSCN(CSc1ccc2ccccc2c1)c1nn[c]o1 + C[N]C                         464.1
C-H   [CH2]N(C)c1nnc(N(CSC)CSc2ccc3ccccc3c2)o1 + hydrogen atom ([H])  403.6
C-H   [CH2]SCN(CSc1ccc2ccccc2c1)c1nnc(N(C)C)o1 + hydrogen atom ([H])  392.8
C-H   CSCN([CH]Sc1ccc2ccccc2c1)c1nnc(N(C)C)o1 + hydrogen atom ([H])   390.2
C-H   CS[CH]N(CSc1ccc2ccccc2c1)c1nnc(N(C)C)o1 + hydrogen atom ([H])   376.1
C-S   CSCN(C[S])c1nnc(N(C)C)o1 + [c]1ccc2ccccc2c1                     362.4
C-S   methyl radical ([CH3]) + CN(C)c1nnc(N(C[S])CSc2ccc3ccccc3c2)o1  302.4
C-S   C[S] + [CH2]N(CSc1ccc2ccccc2c1)c1nnc(N(C)C)o1                   276.2
C-N   C[N]c1nnc(N(CSC)CSc2ccc3ccccc3c2)o1 + methyl radical ([CH3])    267.7
C-S   [CH2]N(CSC)c1nnc(N(C)C)o1 + [S]c1ccc2ccccc2c1                   266.6
C-N   CSC[N]c1nnc(N(C)C)o1 + [CH2]Sc1ccc2ccccc2c1                     261.7
C-N   [CH2]SC + CN(C)c1nnc([N]CSc2ccc3ccccc3c2)o1                     247.1